Distorted molecules: calculated positions (Å), displacements from the relaxed shape (Å), forces (meV/Å, ±9) and work on the way back, half of force times distance (meV); atoms in the order of the SMILES, hydrogens last

NCCC(=S)OCc1ccc(C(F)(F)F)cc1

atom	x (Å)	y (Å)	z (Å)	dx (Å)	dy (Å)	dz (Å)	Fx (meV/Å)	Fy (meV/Å)	Fz (meV/Å)	work (meV)
N1	3.188	1.629	0.678	-0.020	-0.064	0.067	-1327	2314	-1078	97
C2	3.295	1.754	2.175	-0.017	0.022	0.109	1155	-976	-3295	200
C3	2.042	1.243	2.686	0.024	0.021	-0.009	3185	-6063	6375	54
C4	1.656	-0.172	2.253	-0.066	0.004	0.021	6864	214	4487	179
S5	2.496	-1.487	2.668	-0.057	0.007	-0.050	1388	-1162	1453	80
O6	0.814	-0.276	1.412	0.096	-0.102	0.052	-6414	3144	-4810	593
C7	0.465	-1.445	0.824	0.082	-0.026	0.101	-2898	-1082	-3758	295
C8	-0.695	-1.136	-0.291	-0.007	-0.017	-0.012	1128	-166	2638	18
C9	-0.352	-0.422	-1.376	0.023	-0.026	0.053	-3292	983	-3961	156
C10	-1.382	-0.162	-2.418	-0.024	-0.063	-0.056	2719	-1709	4460	104
C11	-2.605	-0.727	-2.053	0.057	-0.193	0.093	-576	8243	-12175	1378
C12	-3.781	-0.085	-3.113	-0.038	0.101	0.013	4161	-10350	-1515	612
F13	-3.261	-0.046	-4.405	-0.005	-0.105	-0.058	-786	1269	1736	115
F14	-4.691	-1.224	-3.250	-0.048	-0.056	-0.006	553	2204	368	76
F15	-4.376	0.890	-2.730	0.040	-0.022	0.018	-2590	4632	927	94
C16	-3.026	-1.259	-1.012	-0.040	-0.004	-0.007	-1659	-3242	5788	-19
C17	-2.031	-1.469	-0.121	-0.035	0.075	-0.048	2051	-149	-58	40
H18	4.044	1.829	0.117	-0.051	-0.093	-0.069	-805	-63	1139	16
H19	2.457	2.340	0.346	-0.083	-0.042	0.060	1432	-1347	380	20
H20	4.150	1.140	2.281	0.025	0.068	-0.084	698	-770	1369	75
H21	3.470	2.708	2.576	-0.051	-0.020	0.107	379	1531	259	11
H22	2.066	1.167	3.933	-0.054	-0.057	0.155	-100	464	-3269	264
H23	1.299	1.749	2.411	0.113	-0.120	-0.005	-5889	4844	-1930	619
H24	0.034	-2.130	1.538	-0.021	0.000	0.059	503	-527	150	1
H25	1.286	-1.785	0.181	0.001	0.028	-0.072	40	-517	861	38
H26	0.543	0.045	-1.535	-0.099	0.110	0.054	2462	706	-97	86
H27	-1.080	0.468	-3.232	0.035	0.013	0.024	-661	-122	-438	18
H28	-4.033	-1.555	-0.872	-0.033	0.037	-0.024	-628	-178	262	-4
H29	-2.209	-1.985	0.704	0.034	0.121	-0.114	-1093	-2129	3735	360

Sum of the work: 5574 meV. Energy above the relaxed shape: 5503 meV

C#CCc1ccc(C#C)cc1

atom	x (Å)	y (Å)	z (Å)	dx (Å)	dy (Å)	dz (Å)	Fx (meV/Å)	Fy (meV/Å)	Fz (meV/Å)	work (meV)
C1	1.263	-0.590	3.754	0.095	0.075	-0.043	-2511	-1091	-1797	122
C2	0.276	-0.872	3.032	-0.015	0.024	0.029	1710	498	-305	11
C3	-0.787	-1.326	1.836	-0.022	-0.164	-0.188	-3345	12141	11914	2079
C4	-0.678	-0.741	0.698	-0.202	-0.221	0.011	4989	8699	-10197	1521
C5	0.354	-1.064	-0.189	0.108	0.142	0.097	-154	-6293	-4448	671
C6	0.544	-0.481	-1.590	0.015	0.133	-0.082	5445	-13201	4004	1001
C7	0.083	0.626	-1.774	-0.010	-0.060	0.004	1467	5845	-10912	205
C8	0.316	1.413	-2.939	-0.066	0.114	0.099	860	1258	-6515	279
C9	0.470	1.876	-4.113	-0.159	0.061	-0.011	-1964	-3403	8177	-7
C10	-0.505	1.248	-0.905	0.126	-0.129	-0.103	-8970	10531	11885	1856
C11	-0.779	0.742	0.361	0.130	-0.034	-0.056	-3851	54	4202	369
H12	2.120	-0.518	4.413	0.181	-0.056	-0.083	-692	138	-406	50
H13	-1.852	-1.006	2.488	-0.139	-0.216	0.074	2489	-633	-2028	180
H14	-0.772	-2.170	2.017	0.098	0.070	0.117	330	-15005	1546	419
H15	0.673	-2.346	-0.233	0.083	-0.134	-0.148	-500	3862	510	317
H16	1.128	-1.093	-2.363	0.040	0.059	-0.103	-877	1085	1491	62
H17	0.919	2.252	-4.899	0.072	-0.015	0.137	1580	1813	-3524	198
H18	-1.032	2.500	-0.988	-0.060	0.119	0.020	2154	-4049	-159	307
H19	-1.376	1.492	1.350	0.093	0.172	0.184	1841	-2249	-3439	424

Sum of the work: 10063 meV. Energy above the relaxed shape: 10383 meV

CC(=O)C[C@@H](O)C(=O)CCF

atom	x (Å)	y (Å)	z (Å)	dx (Å)	dy (Å)	dz (Å)	Fx (meV/Å)	Fy (meV/Å)	Fz (meV/Å)	work (meV)
C1	-2.662	1.239	-1.387	0.013	-0.039	0.026	-8885	4951	-1294	171
C2	-1.402	1.009	-1.295	-0.200	0.001	0.075	17803	-431	1088	1740
O3	-0.191	1.988	-1.061	0.196	0.092	0.133	-6758	-4130	-1164	930
C4	-0.685	-0.524	-1.585	0.071	-0.098	-0.029	-3974	1495	3652	267
C5	0.611	-0.789	-0.835	0.051	-0.091	0.012	-521	6506	-1424	318
O6	1.718	0.013	-1.502	0.075	-0.009	-0.106	-2612	1711	1080	163
C7	0.379	-0.220	0.603	-0.042	0.217	-0.049	-2928	-4456	812	442
O8	-0.892	-0.298	1.021	-0.224	0.054	-0.153	6733	1369	-681	665
C9	1.883	-0.291	1.359	0.177	-0.004	-0.076	-10474	7464	6942	1206
C10	1.471	-0.622	2.994	-0.063	0.054	0.114	5493	-3767	-4535	533
F11	1.452	-2.118	2.800	0.120	-0.069	-0.156	-811	1994	1230	213
H12	-3.112	0.756	-2.360	0.017	-0.030	-0.087	648	941	1858	89
H13	-3.158	0.799	-0.478	-0.038	-0.046	0.039	96	411	-800	27
H14	-2.776	2.549	-1.385	0.088	0.203	0.054	-168	-3919	-31	406
H15	-1.505	-1.145	-1.028	0.027	-0.044	0.170	1336	476	-1740	140
H16	-0.737	-0.493	-2.628	-0.110	0.109	-0.001	367	-870	-1638	67
H17	0.819	-1.798	-0.760	0.004	-0.041	0.189	889	-1949	-14	-40
H18	1.280	1.045	-1.503	-0.068	0.103	-0.079	1088	-3836	237	244
H19	1.963	0.828	1.402	-0.041	0.066	0.035	1194	-861	-401	60
H20	2.517	-0.809	0.877	0.014	0.055	-0.090	4543	-3766	-3153	-70
H21	2.403	-0.497	3.613	-0.022	-0.053	0.153	-1346	220	-398	21
H22	0.586	-0.224	3.355	-0.079	-0.034	0.037	-1711	449	374	-67

Sum of the work: 7525 meV. Energy above the relaxed shape: 8612 meV

O=c1ccoc([SiH3])c1

atom	x (Å)	y (Å)	z (Å)	dx (Å)	dy (Å)	dz (Å)	Fx (meV/Å)	Fy (meV/Å)	Fz (meV/Å)	work (meV)
O1	2.235	0.849	-1.999	0.021	0.047	-0.013	-1025	-851	960	37
C2	1.355	0.255	-1.342	0.020	0.016	0.008	894	29	-1826	-2
C3	0.882	-1.105	-1.658	0.029	0.001	-0.012	-1836	156	2080	39
C4	-0.137	-1.679	-0.910	-0.021	-0.017	-0.005	1865	1415	-860	29
O5	-0.752	-1.095	0.133	-0.036	-0.040	-0.011	717	1805	109	50
C6	-0.321	0.231	0.449	-0.008	0.021	-0.030	-298	-1271	-356	7
Si7	-1.232	0.904	1.930	0.004	-0.006	-0.024	-149	-149	777	9
C8	0.648	0.870	-0.248	-0.006	0.018	-0.040	-803	-1471	632	23
H9	1.283	-1.656	-2.460	-0.002	-0.002	0.009	498	-440	-754	3
H10	-0.504	-2.661	-1.058	0.015	-0.011	0.007	-274	-727	-269	-1
H11	-2.682	0.927	1.671	-0.005	-0.022	0.016	26	-10	-84	1
H12	-0.992	0.023	3.130	0.006	-0.028	0.003	-13	325	-514	5
H13	-0.750	2.276	2.198	-0.041	0.012	0.015	39	-141	-94	2
H14	0.952	1.804	0.114	0.007	-0.046	0.029	361	1328	196	26

Sum of the work: 230 meV. Energy above the relaxed shape: 238 meV

COC(=N)CC1CCC1

atom	x (Å)	y (Å)	z (Å)	dx (Å)	dy (Å)	dz (Å)	Fx (meV/Å)	Fy (meV/Å)	Fz (meV/Å)	work (meV)
C1	3.094	1.330	0.239	-0.095	0.054	-0.131	2590	2227	24452	1665
O2	2.057	0.635	0.827	0.042	0.052	0.035	-2191	-16	-421	54
C3	0.904	1.235	0.475	0.053	0.059	0.002	-2817	-2937	1155	160
N4	0.914	2.331	-0.136	0.081	0.050	0.020	-4430	1933	-1473	146
C5	-0.424	0.265	0.880	-0.111	-0.079	-0.047	5933	2404	1854	468
C6	-0.467	-0.897	0.036	-0.060	0.072	-0.123	5920	-4810	5101	664
C7	-0.883	-0.884	-1.273	-0.052	-0.105	0.045	-180	9154	-4639	580
C8	-2.318	-0.961	-0.932	-0.028	0.122	-0.025	1702	-8884	-867	555
C9	-1.629	-1.681	0.381	0.120	0.019	-0.023	-6285	-1951	1669	415
H10	3.930	0.817	0.724	-0.092	0.152	0.022	463	-418	-755	61
H11	3.161	1.284	-0.574	-0.036	-0.102	0.138	1126	-332	-21147	1462
H12	3.293	2.316	0.863	0.062	0.052	0.042	-976	-1151	-2287	108
H13	-0.220	2.617	-0.384	-0.094	0.044	-0.078	4131	-1032	974	255
H14	-0.217	0.010	1.975	-0.016	-0.122	-0.017	-631	207	-1507	-5
H15	-1.176	0.939	0.769	0.052	0.015	-0.025	-2622	1555	-122	55
H16	0.503	-1.581	0.230	0.006	-0.031	-0.096	-1477	1864	-329	18
H17	-0.555	0.224	-1.732	0.065	0.035	0.040	-703	-2546	278	62
H18	-0.459	-1.551	-1.869	-0.037	0.010	0.087	1261	-3109	-2514	148
H19	-2.839	-0.162	-0.759	0.024	0.013	-0.032	-2822	4421	802	18
H20	-2.814	-1.808	-1.532	0.053	-0.077	0.030	12	1874	705	61
H21	-2.238	-1.466	1.324	0.038	-0.002	-0.005	1202	-168	-808	-25
H22	-1.708	-2.821	0.269	-0.068	-0.041	-0.056	792	1715	-121	59

Sum of the work: 6984 meV. Energy above the relaxed shape: 6516 meV